# Deprotonation enthalpies (calculated, gas phase, 298.15 K, machine-learned potential, ±0.02 eV)

## C#Cc1cc(CN)c(O)o1

ion formed	atom	deprotonation enthalpy (eV)
C#Cc1cc(CN)c([O-])o1	O	14.387
[C-]#Cc1cc(CN)c(O)o1	C	16.108

## C#Cc1cc(CO)c(C(=O)OC)o1

ion formed	atom	deprotonation enthalpy (eV)
[C-]#Cc1cc(CO)c(C(=O)OC)o1	C	15.515
C#Cc1cc(C[O-])c(C(=O)OC)o1	O	15.882

## C#Cc1cc(Cc2ccccc2)c([N+](=O)[O-])o1

ion formed	atom	deprotonation enthalpy (eV)
[C-]#Cc1cc(Cc2ccccc2)c([N+](=O)[O-])o1	C	15.317

## C#Cc1cc(NC(C)=O)c(CC)o1

ion formed	atom	deprotonation enthalpy (eV)
C#Cc1cc([N-]C(C)=O)c(CC)o1	N	14.940
[C-]#Cc1cc(NC(C)=O)c(CC)o1	C	15.749
C#Cc1cc(NC([CH2-])=O)c(CC)o1	C	15.890